# Bond strengths, computed (isolated molecules, 298.15 K, some bonds left out, ±1.9 kJ/mol)

## O=C(O)N1C=CCC1

bond: radicals formed | bond dissociation enthalpy (kJ/mol)
C-H: O=C(O)N1C=C[CH]C1 + [H] | 339.3
C-N: O=[C]O + C1=C[N]CC1 | 342.4
C-H: O=C(O)N1[CH]CC=C1 + [H] | 383.3
C-O: O=[C]N1C=CCC1 + [OH] | 454.1

## O=CN1C=CCC1

C-N: [CH]=O + C1=C[N]CC1 | 327.9
C-H: O=CN1C=C[CH]C1 + [H] | 339.5
C-H: O=CN1[CH]CC=C1 + [H] | 379.8
C-H: O=[C]N1C=CCC1 + [H] | 394.4
C-H: O=CN1C=[C]CC1 + [H] | 493.4